## Bond dissociation enthalpies of CCCCSC (computed, isolated molecules, 298.15 K, ±0.4 kcal/mol)

bond	radicals formed	bond dissociation enthalpy (kcal/mol)
C-C	methyl radical, [CH3] + [CH2]CCSC	89.3
C-C	ethyl radical, [CH2]C + [CH2]CSC	87.6
C-C	[CH2]CC + [CH2]SC	81.3
C-S	[CH2]CCC + C[S]	72.6
C-S	CCCC[S] + methyl radical, [CH3]	73.0
C-H	[CH2]CCCSC + hydrogen atom, [H]	101.4
C-H	C[CH]CCSC + hydrogen atom, [H]	98.7
C-H	CC[CH]CSC + hydrogen atom, [H]	97.5
C-H	CCC[CH]SC + hydrogen atom, [H]	92.6
C-H	[CH2]SCCCC + hydrogen atom, [H]	93.2